Computed bond strengths of COc1ccc(CPC=O)cc1 (gas phase, 298.15 K, ±0.5 kcal/mol)

| bond | radicals formed | bond dissociation enthalpy (kcal/mol) |
| --- | --- | --- |
| C-O | [CH3] (methyl radical) + [O]c1ccc(CPC=O)cc1 | 63.7 |
| C-O | C[O] (methoxy radical) + O=CPCc1cc[c]cc1 | 101.9 |
| C-C | COc1cc[c]cc1 + [CH2]PC=O | 100.7 |
| C-P | [CH2]c1ccc(OC)cc1 + O=C[PH] | 61.8 |
| C-P | COc1ccc(C[PH])cc1 + [CH]=O (formyl radical) | 64.0 |
| C-H | [CH2]Oc1ccc(CPC=O)cc1 + [H] (hydrogen atom) | 97.6 |
| C-H | COc1[c]cc(CPC=O)cc1 + [H] (hydrogen atom) | 113.2 |
| C-H | COc1c[c]c(CPC=O)cc1 + [H] (hydrogen atom) | 112.4 |
| C-H | COc1ccc([CH]PC=O)cc1 + [H] (hydrogen atom) | 86.8 |
| P-H | COc1ccc(C[P]C=O)cc1 + [H] (hydrogen atom) | 79.9 |
| C-H | COc1ccc(CP[C]=O)cc1 + [H] (hydrogen atom) | 83.3 |